**Computed proton affinities (isolated molecules, 298.15 K, from a machine-learned potential, ±0.02 eV)**

CSc1ncc(C(=O)NC2CC2NS(=O)(=O)C2CCOCO2)nn1

{"ion_formed": "CSc1ncc(C(=O)NC2CC2NS(=O)(=O)C2CCOCO2)[nH+]n1", "atom": "N", "proton_affinity_ev": 9.556}
{"ion_formed": "CSc1ncc(C(=O)NC2CC2NS(=O)(=O)C2CCOCO2)n[nH+]1", "atom": "N", "proton_affinity_ev": 9.467}
{"ion_formed": "CSc1ncc(C(=[OH+])NC2CC2NS(=O)(=O)C2CCOCO2)nn1", "atom": "O", "proton_affinity_ev": 9.394}
{"ion_formed": "CSc1nnc(C(=O)NC2CC2NS(=O)(=O)C2CCOCO2)c[nH+]1", "atom": "N", "proton_affinity_ev": 9.139}
{"ion_formed": "C[SH+]c1ncc(C(=O)NC2CC2NS(=O)(=O)C2CCOCO2)nn1", "atom": "S", "proton_affinity_ev": 7.893}

CSc1ncc(N)c(F)n1

{"ion_formed": "CSc1nc(F)c(N)c[nH+]1", "atom": "N", "proton_affinity_ev": 9.545}
{"ion_formed": "CSc1ncc(N)c(F)[nH+]1", "atom": "N", "proton_affinity_ev": 9.185}
{"ion_formed": "CSc1ncc([NH3+])c(F)n1", "atom": "N", "proton_affinity_ev": 8.634}
{"ion_formed": "C[SH+]c1ncc(N)c(F)n1", "atom": "S", "proton_affinity_ev": 8.602}

CSc1nccc2nnccc12

{"ion_formed": "CSc1nccc2[nH+]nccc12", "atom": "N", "proton_affinity_ev": 9.624}
{"ion_formed": "CSc1nccc2n[nH+]ccc12", "atom": "N", "proton_affinity_ev": 9.577}
{"ion_formed": "CSc1[nH+]ccc2nnccc12", "atom": "N", "proton_affinity_ev": 9.435}
{"ion_formed": "C[SH+]c1nccc2nnccc12", "atom": "S", "proton_affinity_ev": 8.234}

CSc1nccnn1

{"ion_formed": "CSc1nccn[nH+]1", "atom": "N", "proton_affinity_ev": 9.347}
{"ion_formed": "CSc1ncc[nH+]n1", "atom": "N", "proton_affinity_ev": 9.155}
{"ion_formed": "CSc1nncc[nH+]1", "atom": "N", "proton_affinity_ev": 8.898}
{"ion_formed": "C[SH+]c1nccnn1", "atom": "S", "proton_affinity_ev": 8.158}

CSc1ncnn1C#CC=O

{"ion_formed": "CSc1[nH+]cnn1C#CC=O", "atom": "N", "proton_affinity_ev": 9.087}
{"ion_formed": "CSc1nc[nH+]n1C#CC=O", "atom": "N", "proton_affinity_ev": 8.797}
{"ion_formed": "CSc1ncnn1C#CC=[OH+]", "atom": "O", "proton_affinity_ev": 8.591}
{"ion_formed": "C[SH+]c1ncnn1C#CC=O", "atom": "S", "proton_affinity_ev": 7.766}

CSc1ncnnc1P(CCSc1cn[nH]n1)C(O)F

{"ion_formed": "CSc1ncn[nH+]c1P(CCSc1cn[nH]n1)C(O)F", "atom": "N", "proton_affinity_ev": 9.956}
{"ion_formed": "CSc1ncnnc1P(CCSc1cn[nH][nH+]1)C(O)F", "atom": "N", "proton_affinity_ev": 9.852}
{"ion_formed": "CSc1nc[nH+]nc1P(CCSc1cn[nH]n1)C(O)F", "atom": "N", "proton_affinity_ev": 9.697}
{"ion_formed": "CSc1ncnnc1[PH+](CCSc1cn[nH]n1)C(O)F", "atom": "P", "proton_affinity_ev": 9.475}
{"ion_formed": "CSc1ncnnc1P(CCSc1c[nH+][nH]n1)C(O)F", "atom": "N", "proton_affinity_ev": 9.234}
{"ion_formed": "CSc1[nH+]cnnc1P(CCSc1cn[nH]n1)C(O)F", "atom": "N", "proton_affinity_ev": 9.029}
{"ion_formed": "CSc1ncnnc1P(CC[SH+]c1cn[nH]n1)C(O)F", "atom": "S", "proton_affinity_ev": 8.760}
{"ion_formed": "C[SH+]c1ncnnc1P(CCSc1cn[nH]n1)C(O)F", "atom": "S", "proton_affinity_ev": 8.215}

CSc1ncns1

{"ion_formed": "CSc1[nH+]cns1", "atom": "N", "proton_affinity_ev": 9.189}
{"ion_formed": "CSc1nc[nH+]s1", "atom": "N", "proton_affinity_ev": 9.004}
{"ion_formed": "C[SH+]c1ncns1", "atom": "S", "proton_affinity_ev": 7.911}

CSc1ncon1

{"ion_formed": "CSc1noc[nH+]1", "atom": "N", "proton_affinity_ev": 8.713}
{"ion_formed": "CSc1nco[nH+]1", "atom": "N", "proton_affinity_ev": 8.641}
{"ion_formed": "C[SH+]c1ncon1", "atom": "S", "proton_affinity_ev": 7.884}